**Geometry (computed, isolated molecules, Å, at the energy minimum)**

12
C3H5NO2S
C 0.4252 -0.8616 -1.3511
C -0.6529 0.5164 1.0057
H 0.3853 -1.1274 -2.4036
S 2.0308 -1.4564 -0.7718
O -1.4083 1.3830 1.7017
H -0.2118 2.2483 -0.2575
H 1.7203 -1.3945 0.5275
O -0.4193 -0.6047 1.3784
C -0.1483 1.1653 -0.2500
N 0.3364 0.5879 -1.2718
H -1.6966 0.9225 2.5004
H -0.3608 -1.3789 -0.8078
SMILES: O=C(O)/C=N\CS